**Computed electron affinities of radicals (isolated molecules, 298.15 K, ±1.8 kJ/mol)**

radical               anion                  electron affinity (kJ/mol)
[CH2]S(=O)(=O)C(O)Cl  [CH2-]S(=O)(=O)C(O)Cl  278
CS(=O)(=O)[C](O)Cl    CS(=O)(=O)[C-](O)Cl    199
[CH2]S(=O)C(O)Cl      [CH2-]S(=O)C(O)Cl      246
CS(=O)[C](O)Cl        CS(=O)[C-](O)Cl        182
[NH]C(=O)C(O)Cl       [NH-]C(=O)C(O)Cl       357
NC(=O)[C](O)Cl        NC(=O)[C-](O)Cl        128